Bonds broken and formed (computed, gas phase, 298.15 K, bond dissociation enthalpies in kJ/mol, ±2 kJ/mol):

CC(N)(C#N)C(=O)O + ClCl (chlorine) -> O=C(O)Cl + CC(N)(Cl)C#N
Broken: C-C in CC(N)(C#N)C(=O)O 297.1, Cl-Cl in ClCl (chlorine) 242.0
Formed: C-Cl in O=C(O)Cl 352.0, C-Cl in CC(N)(Cl)C#N 280.8
ΔH = 539.1 - 632.8 = -93.7 kJ/mol

CC1CC(N)OC1=O + BrBr (bromine) -> NC1CC(Br)C(=O)O1 + CBr (bromomethane)
Broken: C-C in CC1CC(N)OC1=O 357.9, Br-Br in BrBr (bromine) 192.5
Formed: C-Br in NC1CC(Br)C(=O)O1 262.6, C-Br in CBr (bromomethane) 293.5
ΔH = 550.4 - 556.1 = -5.7 kJ/mol

NC(=O)CC#CC1CO1 + C (methane) -> CC#CCC(N)=O + C1CO1 (ethylene oxide)
Broken: C-C in NC(=O)CC#CC1CO1 540.2, C-H in C (methane) 438.0
Formed: C-C in CC#CCC(N)=O 527.4, C-H in C1CO1 (ethylene oxide) 434.8
ΔH = 978.2 - 962.2 = 16.0 kJ/mol